Electron affinities of radicals, calculated (isolated molecules, 298.15 K, ±1.9 kJ/mol):

radical: anion, electron affinity (kJ/mol)
- [S]c1cnccc1Cl: [S-]c1cnccc1Cl, 274.6